**Calculated bonds broken and formed (gas phase, 298.15 K, bond dissociation enthalpies in kJ/mol, ±2 kJ/mol)**

C=CCCC(=O)OC=C + hydrogen sulfide, S → C=CS + C=CCCC(=O)O: ΔH -17.7 kJ/mol
  broken: C-O in C=CCCC(=O)OC=C 422.0, S-H in hydrogen sulfide, S 380.5
  formed: C-S in C=CS 360.7, O-H in C=CCCC(=O)O 459.5

N#CCC=CCCN + hydrogen peroxide, OO → NCCC=CCO + N#CO: ΔH -174.7 kJ/mol
  broken: C-C in N#CCC=CCCN 444.7, O-O in hydrogen peroxide, OO 209.5
  formed: C-O in NCCC=CCO 337.0, C-O in N#CO 491.9